A distorted molecule: calculated positions (bohr) and forces (hartree/bohr, ±0.00018); atoms in the order of the SMILES, hydrogens last

## N[C@@H]1C=C[C@@H]([SiH3])C=C1

Energy above the relaxed shape: 0.0128 hartree

| atom | x (bohr) | y (bohr) | z (bohr) | Fx (hartree/bohr) | Fy (hartree/bohr) | Fz (hartree/bohr) |
| --- | --- | --- | --- | --- | --- | --- |
| N1 | -4.872 | -0.369 | 2.589 | -0.0366 | 0.0151 | -0.0284 |
| C2 | -2.334 | -1.039 | 1.792 | 0.0282 | 0.0370 | 0.0376 |
| C3 | -0.675 | 1.337 | 2.481 | -0.0084 | -0.0331 | -0.0222 |
| C4 | 0.998 | 2.318 | 0.853 | -0.0016 | 0.0177 | 0.0398 |
| C5 | 1.611 | 1.315 | -1.621 | -0.0123 | -0.0322 | -0.0187 |
| Si6 | 4.850 | -0.198 | -1.585 | -0.0090 | -0.0102 | 0.0060 |
| C7 | -0.321 | -0.623 | -2.490 | -0.0105 | -0.0035 | 0.0439 |
| C8 | -2.015 | -1.701 | -0.876 | 0.0165 | 0.0022 | -0.0333 |
| H9 | -5.654 | 1.047 | 1.351 | 0.0186 | -0.0297 | 0.0246 |
| H10 | -5.999 | -1.928 | 2.344 | 0.0015 | 0.0091 | 0.0025 |
| H11 | -1.781 | -2.577 | 3.105 | 0.0006 | 0.0036 | -0.0101 |
| H12 | -0.996 | 2.106 | 4.331 | -0.0002 | 0.0033 | 0.0035 |
| H13 | 2.079 | 3.941 | 1.550 | -0.0024 | -0.0033 | -0.0063 |
| H14 | 1.601 | 2.769 | -3.018 | 0.0061 | 0.0158 | -0.0115 |
| H15 | 4.861 | -2.334 | 0.297 | -0.0001 | 0.0084 | -0.0070 |
| H16 | 6.668 | 1.727 | -0.869 | 0.0080 | 0.0053 | 0.0027 |
| H17 | 5.460 | -1.175 | -4.111 | 0.0011 | -0.0011 | -0.0025 |
| H18 | -0.304 | -1.232 | -4.389 | 0.0022 | -0.0042 | -0.0192 |
| H19 | -3.269 | -3.144 | -1.607 | -0.0017 | -0.0003 | -0.0018 |

Bond to hydrogen, length, relaxed length, force on H away from its neighbour:
N1–H9 2.037 1.914 -0.0427
N1–H10 1.939 1.912 -0.0085
C2–H11 2.096 2.071 -0.0088
C3–H12 2.029 2.046 0.0045
C4–H13 2.071 2.047 -0.0060
C5–H14 2.016 2.070 0.0193
Si6–H15 2.847 2.787 -0.0109
Si6–H16 2.743 2.793 0.0097
Si6–H17 2.776 2.794 0.0029
C7–H18 1.994 2.048 0.0196
C8–H19 2.047 2.050 0.0019